Computed isomers (gas phase, 298.15 K):

C7H13F3OSi (±0.9 kJ/mol)

isomer	ΔH relative to the lowest isomer listed (kJ/mol)
C[Si](C)(C)[C@H]1C[C@H]1OC(F)(F)F	0
C[Si](C)(C)[C@H]1C[C@@H]1OC(F)(F)F	0

C5H5F3O4 (±2 kJ/mol)

isomer	ΔH relative to the lowest isomer listed (kJ/mol)
O=C(O)/C=C/[C@H](O)OC(F)(F)F	0
O=C(CO)C(=O)COC(F)(F)F	81
CC(=O)OOC(=O)CC(F)(F)F	179

C7H9NO3 (±0.9 kJ/mol)

isomer	ΔH relative to the lowest isomer listed (kJ/mol)
C=CC/C=C/C(=O)C[N+](=O)[O-]	0
C=CC/C=C\C(=O)C[N+](=O)[O-]	10